Enthalpies of homolysis, calculated (gas phase, 298.15 K, machine-learned potential, ±0.019 eV)

**CC(C)CC(N)C[N+](=O)[O-]**

bond: radicals formed | enthalpy of homolysis (eV)
C-N: [CH2]C(N)CC(C)C + O=[N+][O-] | 2.719
C-C: [CH2]C(C)C + N[CH]C[N+](=O)[O-] | 3.460
C-C: CC(C)C[CH]N + [CH2][N+](=O)[O-] | 3.641
C-N: CC(C)C[CH]C[N+](=O)[O-] + [NH2] (amino radical) | 3.717
C-C: [CH3] (methyl radical) + C[CH]CC(N)C[N+](=O)[O-] | 3.806
C-H: CC(C)C[C](N)C[N+](=O)[O-] + [H] (hydrogen atom) | 3.816
C-C: C[CH]C (isopropyl radical) + [CH2]C(N)C[N+](=O)[O-] | 3.850
C-H: C[C](C)CC(N)C[N+](=O)[O-] + [H] (hydrogen atom) | 4.177
C-H: CC(C)CC(N)[CH][N+](=O)[O-] + [H] (hydrogen atom) | 4.188
C-H: CC(C)[CH]C(N)C[N+](=O)[O-] + [H] (hydrogen atom) | 4.312
C-H: [CH2]C(C)CC(N)C[N+](=O)[O-] + [H] (hydrogen atom) | 4.413
N-H: CC(C)CC([NH])C[N+](=O)[O-] + [H] (hydrogen atom) | 4.415

**CCC(N)CBr**

C-Br: [CH2]C(N)CC + [Br] (bromine atom) | 3.147
C-C: [CH2]C (ethyl radical) + N[CH]CBr | 3.329
C-N: CC[CH]CBr + [NH2] (amino radical) | 3.633
C-H: CC[C](N)CBr + [H] (hydrogen atom) | 3.644
C-C: CC[CH]N + [CH2]Br | 3.663
C-C: [CH3] (methyl radical) + [CH2]C(N)CBr | 3.913
C-H: C[CH]C(N)CBr + [H] (hydrogen atom) | 4.279
C-H: CCC(N)[CH]Br + [H] (hydrogen atom) | 4.322
N-H: CCC([NH])CBr + [H] (hydrogen atom) | 4.390
C-H: [CH2]CC(N)CBr + [H] (hydrogen atom) | 4.390

**CCC(N)CC#N**

C-C: CC[CH]N + [CH2]C#N | 3.382
C-C: [CH2]C (ethyl radical) + N#CC[CH]N | 3.589
C-N: CC[CH]CC#N + [NH2] (amino radical) | 3.811
C-C: [CH3] (methyl radical) + [CH2]C(N)CC#N | 3.914
C-H: CC[C](N)CC#N + [H] (hydrogen atom) | 3.982
C-H: CCC(N)[CH]C#N + [H] (hydrogen atom) | 4.092
C-H: C[CH]C(N)CC#N + [H] (hydrogen atom) | 4.302
C-H: [CH2]CC(N)CC#N + [H] (hydrogen atom) | 4.384
N-H: CCC([NH])CC#N + [H] (hydrogen atom) | 4.394
C-C: [CH2]C(N)CC + [C]#N | 5.312